Conformers (computed, isolated molecules, atoms numbered as in the SMILES, hydrogens last, machine-learned potential, ±0.4 kJ/mol)

CC(=O)COC(=N)CC(C)C

conformer: shape | energy above the lowest (kJ/mol)
1: C1-C2-C4-O5 163°; C2-C4-O5-C6 -70°; C4-O5-C6-N7 -5°; O5-C6-C8-C9 -70°; C6-C8-C9-C10 175° | 0.00
2: C1-C2-C4-O5 161°; C2-C4-O5-C6 -68°; C4-O5-C6-N7 -4°; O5-C6-C8-C9 -84°; C6-C8-C9-C10 -59° | 3.35
3: C1-C2-C4-O5 163°; C2-C4-O5-C6 -70°; C4-O5-C6-N7 -5°; O5-C6-C8-C9 60°; C6-C8-C9-C10 60° | 3.62
4: C1-C2-C4-O5 10°; C2-C4-O5-C6 79°; C4-O5-C6-N7 -5°; O5-C6-C8-C9 -63°; C6-C8-C9-C10 177° | 4.34
5: C1-C2-C4-O5 -163°; C2-C4-O5-C6 70°; C4-O5-C6-N7 4°; O5-C6-C8-C9 -108°; C6-C8-C9-C10 60° | 6.97

CC(=O)COC(=N)CCCl

1: C1-C2-C4-O5 170°; C2-C4-O5-C6 -71°; C4-O5-C6-N7 -10°; O5-C6-C8-C9 -71°; C6-C8-C9-Cl10 179° | 0.00
2: C1-C2-C4-O5 162°; C2-C4-O5-C6 -70°; C4-O5-C6-N7 -4°; O5-C6-C8-C9 54°; C6-C8-C9-Cl10 62° | 1.09
3: C1-C2-C4-O5 -10°; C2-C4-O5-C6 -79°; C4-O5-C6-N7 5°; O5-C6-C8-C9 -59°; C6-C8-C9-Cl10 -65° | 1.39
4: C1-C2-C4-O5 167°; C2-C4-O5-C6 -71°; C4-O5-C6-N7 -11°; O5-C6-C8-C9 -86°; C6-C8-C9-Cl10 -72° | 1.56
5: C1-C2-C4-O5 180°; C2-C4-O5-C6 177°; C4-O5-C6-N7 3°; O5-C6-C8-C9 53°; C6-C8-C9-Cl10 63° | 8.45

CC(=O)COC(=N)CS(C)(=O)=O

1: C1-C2-C4-O5 167°; C2-C4-O5-C6 -70°; C4-O5-C6-N7 -8°; O5-C6-C8-S9 134°; C6-C8-S9-C10 -59°; hydrogen bond N7-H···O11 2.23 Å | 0.00
2: C1-C2-C4-O5 -18°; C2-C4-O5-C6 -75°; C4-O5-C6-N7 4°; O5-C6-C8-S9 -76°; C6-C8-S9-C10 76° | 2.95
3: C1-C2-C4-O5 166°; C2-C4-O5-C6 -71°; C4-O5-C6-N7 -6°; O5-C6-C8-S9 135°; C6-C8-S9-C10 177°; hydrogen bond N7-H···O12 2.25 Å | 6.30
4: C1-C2-C4-O5 -14°; C2-C4-O5-C6 -77°; C4-O5-C6-N7 1°; O5-C6-C8-S9 -123°; C6-C8-S9-C10 175° | 6.34
5: C1-C2-C4-O5 167°; C2-C4-O5-C6 154°; C4-O5-C6-N7 2°; O5-C6-C8-S9 111°; C6-C8-S9-C10 -56° | 8.03